Computed isomers (gas phase, 298.15 K)

**C4H5NOS2 (±0.016 eV)**

| isomer | relative enthalpy (eV) |
| --- | --- |
| CSc1nc(O)cs1 | 0.000 |
| CSc1csc(O)n1 | 0.025 |
| OCc1nc(S)cs1 | 0.213 |

**C6H13NOSi (±0.008 eV)**

| isomer | relative enthalpy (eV) |
| --- | --- |
| C=C[C@@H]([SiH3])O/C=C\CN | 0.000 |
| C=C[C@@H]([SiH3])O/C=C/CN | 0.002 |

**C16H19FO (±0.012 eV)**

| isomer | relative enthalpy (eV) |
| --- | --- |
| C=C[C@@H](OC/C=C/c1ccc(F)cc1)C1CCC1 | 0.000 |
| C=C[C@@H](OC/C=C\c1ccc(F)cc1)C1CCC1 | 0.079 |

**C7H8N2O3 (±0.02 eV)**

| isomer | relative enthalpy (eV) |
| --- | --- |
| O=C1CC(=O)N(C2CC2)C(=O)N1 | 0.000 |
| COC(=O)c1ccnc(CO)n1 | 0.682 |
| CC(=O)Oc1cc(C(C)=O)[nH]n1 | 0.713 |
| COc1cnc(OC(C)=O)cn1 | 0.829 |
| CC(=O)Nc1cc(C(C)=O)no1 | 1.455 |
| COC(=O)c1cnncc1OC | 2.160 |
| C1C[C@@H]2c3nnoc3CO[C@@H]2O1 | 2.860 |
| O=[N+]([O-])CNc1cccc(O)c1 | 3.181 |

**C6H8O (±0.014 eV)**

| isomer | relative enthalpy (eV) |
| --- | --- |
| OCC1C=CC=C1 | 0.000 |
| CC#C[C@@H](C)C=O | 0.682 |
| C=CC(=C)[C@@H]1CO1 | 1.161 |
| CC(=O)CC1=CC1 | 1.394 |

**C11H18BNO5 (±0.012 eV)**

| isomer | relative enthalpy (eV) |
| --- | --- |
| CC(=O)[C@@H](C)O[C@]1(B(O)O)CC[C@@]2(C(N)=O)C[C@H]21 | 0.000 |
| CC(=O)[C@@H](C)O[C@@]1(B(O)O)CC[C@]2(C(N)=O)C[C@@H]21 | 0.141 |

**C8H9N3OS (±0.02 eV)**

| isomer | relative enthalpy (eV) |
| --- | --- |
| Cc1c[nH]c(C)c1Sc1nnco1 | 0.000 |
| CC(=O)c1nnc2c(n1)CCCS2 | 0.020 |
| CSc1ccc(Cc2conn2)[nH]1 | 0.972 |
| CC#Cn1c(SC)cnc1/C=N\O | 2.691 |

**C12H12Cl2 (±0.01 eV)**

| isomer | relative enthalpy (eV) |
| --- | --- |
| ClC[C@@H]1C[C@@H]1/C=C/c1ccc(Cl)cc1 | 0.000 |
| ClC[C@@H]1C[C@H]1/C=C\c1ccc(Cl)cc1 | 0.003 |
| ClC[C@@H]1C[C@H]1/C=C/c1ccc(Cl)cc1 | 0.012 |
| ClC[C@@H]1C[C@@H]1/C=C\c1ccc(Cl)cc1 | 0.050 |